Conformers (calculated, gas phase, atoms numbered as in the SMILES, hydrogens last, ±0.004 eV)

**CNc1cnn(C(=O)N[C@H]2COC[C@@]3(/C=N/O)CCNC[C@@H]23)c1**

conformer: shape, energy above the lowest (eV)
1: C1-N2-C3-C4 171°; N5-N6-C7-O8 176°; N6-C7-N9-C10 178°; C7-N9-C10-C11 129°; C13-C14-C15-N16 -107°; N9 on C10 axial; C15 on C14 equatorial; C18 on C14 axial; C21 on C22 equatorial; C13 on C14 equatorial; C15 on C14 axial; C10 on C22 axial, 0.000
2: C1-N2-C3-C4 20°; N5-N6-C7-O8 175°; N6-C7-N9-C10 171°; C7-N9-C10-C11 128°; C13-C14-C15-N16 -110°, 0.293
3: C1-N2-C3-C4 -20°; N5-N6-C7-O8 -179°; N6-C7-N9-C10 -174°; C7-N9-C10-C11 99°; C13-C14-C15-N16 130°, 0.321

**CNc1cnn(C(=O)N[C@H]2COC[C@@]3(/C=N\O)CCNC[C@H]23)c1**

1: C1-N2-C3-C4 171°; N5-N6-C7-O8 -179°; N6-C7-N9-C10 -175°; C7-N9-C10-C11 88°; C13-C14-C15-N16 61°, 0.000
2: C1-N2-C3-C4 171°; N5-N6-C7-O8 178°; N6-C7-N9-C10 175°; C7-N9-C10-C11 135°; C13-C14-C15-N16 60°, 0.003
3: C1-N2-C3-C4 -22°; N5-N6-C7-O8 179°; N6-C7-N9-C10 -177°; C7-N9-C10-C11 108°; C13-C14-C15-N16 61°, 0.048
4: C1-N2-C3-C4 -22°; N5-N6-C7-O8 -179°; N6-C7-N9-C10 -174°; C7-N9-C10-C11 81°; C13-C14-C15-N16 61°, 0.048
5: C1-N2-C3-C4 171°; N5-N6-C7-O8 -180°; N6-C7-N9-C10 -180°; C7-N9-C10-C11 -68°; C13-C14-C15-N16 62°, 0.051

**CC#C/C=C\C=C/c1ccncc1**

1: C4-C5-C6-C7 -175°; C6-C7-C8-C9 40°, 0.000
2: C4-C5-C6-C7 -176°; C6-C7-C8-C9 -142°, 0.000
3: C4-C5-C6-C7 44°; C6-C7-C8-C9 -148°, 0.134

**CC#C/C=C\C=C\c1ccncc1**

1: C4-C5-C6-C7 179°; C6-C7-C8-C9 1°, 0.000
2: C4-C5-C6-C7 7°; C6-C7-C8-C9 9°, 0.150
3: C4-C5-C6-C7 14°; C6-C7-C8-C9 -168°, 0.150
4: C4-C5-C6-C7 9°; C6-C7-C8-C9 7°, 0.151

**CCO[C@H](O)[C@H](F)C[C@](C)(F)ONc1nc2cncnc2s1**

1: C1-C2-O3-C4 -171°; C2-O3-C4-O5 -65°; O3-C4-O5-H29 105°; O3-C4-C6-F7 -167°; C4-C6-C8-C9 -164°, 0.000
2: C1-C2-O3-C4 100°; C2-O3-C4-O5 -69°; O3-C4-O5-H29 136°; O3-C4-C6-F7 -55°; C4-C6-C8-C9 -74°; hydrogen bond O5-H···N15 1.89 Å, 0.070
3: C1-C2-O3-C4 -111°; C2-O3-C4-O5 58°; O3-C4-O5-H29 61°; O3-C4-C6-F7 -51°; C4-C6-C8-C9 -157°, 0.094
4: C1-C2-O3-C4 176°; C2-O3-C4-O5 -157°; O3-C4-O5-H29 59°; O3-C4-C6-F7 -168°; C4-C6-C8-C9 -152°, 0.130
5: C1-C2-O3-C4 176°; C2-O3-C4-O5 -144°; O3-C4-O5-H29 47°; O3-C4-C6-F7 -65°; C4-C6-C8-C9 65°, 0.167

**CCO[C@H](O)[C@H](F)C[C@@](C)(F)ONc1nc2cncnc2s1**

1: C1-C2-O3-C4 -175°; C2-O3-C4-O5 -69°; O3-C4-O5-H29 173°; O3-C4-C6-F7 -178°; C4-C6-C8-C9 -168°, 0.000
2: C1-C2-O3-C4 112°; C2-O3-C4-O5 -63°; O3-C4-O5-H29 -67°; O3-C4-C6-F7 66°; C4-C6-C8-C9 133°; hydrogen bond N13-H···O3 2.08 Å, 0.065
3: C1-C2-O3-C4 180°; C2-O3-C4-O5 -69°; O3-C4-O5-H29 178°; O3-C4-C6-F7 -178°; C4-C6-C8-C9 -125°; hydrogen bond N13-H···O3 2.03 Å, 0.104
4: C1-C2-O3-C4 66°; C2-O3-C4-O5 -100°; O3-C4-O5-H29 -35°; O3-C4-C6-F7 -60°; C4-C6-C8-C9 59°, 0.111
5: C1-C2-O3-C4 70°; C2-O3-C4-O5 -95°; O3-C4-O5-H29 -34°; O3-C4-C6-F7 -64°; C4-C6-C8-C9 54°; hydrogen bond N13-H···O5 2.02 Å, 0.115